## Geometry (computed, gas phase, Å, at the energy minimum)

27
C7H15N3O2
N -2.625 -1.873 -0.892
H -3.463 -2.434 -0.958
H 2.861 0.505 -1.074
H -0.310 4.163 2.182
H 1.668 -0.496 1.936
O -0.401 -1.455 0.963
C -0.689 3.297 1.645
C 1.834 0.226 -1.290
O 1.336 2.921 0.431
H 1.843 -0.520 -2.079
H -0.266 0.794 2.092
C 0.484 2.473 1.180
C 0.179 -1.177 -0.085
H -2.523 -1.606 0.079
H -1.368 2.743 2.289
C -1.460 -2.668 -1.270
H -1.659 -3.127 -2.238
C 1.555 0.289 1.195
N 0.549 1.203 1.670
H 1.308 1.117 -1.633
H -1.233 -3.469 -0.561
H 0.597 -2.338 -1.825
N 1.235 -0.323 -0.084
C -0.242 -1.773 -1.412
H -0.466 -0.965 -2.111
H -1.227 3.656 0.771
H 2.483 0.839 1.079

Structure: CC(=O)NCN(C)C(=O)CCN